# Reaction energies (computed, gas phase, 298.15 K, ±0.02 eV)

reaction: reaction enthalpy (eV)
- CC(O)CCC=S -> CC(=O)CCC=S + hydrogen ([H][H]): 0.593
- CC(O)(O)CCC=S -> CC(=O)CCC=S + water (O): 0.225
- COC(C)(O)CCC=S -> CC(=O)CCC=S + methanol (CO): 0.381
- CC(O)(C#N)CCC=S -> CC(=O)CCC=S + hydrogen cyanide (C#N): 0.420
- ethane (CC) + O=CCCC=S -> CC(=O)CCC=S + methane (C): -0.446
- C=S + CCCC(C)=O -> CC(=O)CCC=S + methane (C): -0.355
- CC(CCC=S)=NO + water (O) -> CC(=O)CCC=S + hydroxylamine (NO): 0.443
- CC(=O)CC(Cl)C=S + hydrogen chloride (Cl) -> CC(=O)CCC=S + chlorine (ClCl): 1.271
- COC(C)(O)CC(C)(C)S -> CC(=O)CC(C)(C)S + methanol (CO): 0.347
- CC(CC(C)(C)S)=NO + water (O) -> CC(=O)CC(C)(C)S + hydroxylamine (NO): 0.427
- CC(C)(S)CC(C)(O)C#N -> CC(=O)CC(C)(C)S + hydrogen cyanide (C#N): 0.414
- CC(C)S + 2-butanone (CCC(C)=O) -> CC(=O)CC(C)(C)S + methane (C): -0.203
- ethane (CC) + CC(C)(S)CC=O -> CC(=O)CC(C)(C)S + methane (C): -0.473
- CC(=O)C(Cl)C(C)(C)S + hydrogen chloride (Cl) -> CC(=O)CC(C)(C)S + chlorine (ClCl): 1.197
- CN=C(C)CC(C)(C)S + water (O) -> CC(=O)CC(C)(C)S + methylamine (CN): -0.004
- CC(O)(O)CC(C)(C)S -> CC(=O)CC(C)(C)S + water (O): 0.199
- CCN1CC(Cl)C(OC)C1 + hydrogen chloride (Cl) -> CCN1CCC(OC)C1 + chlorine (ClCl): 1.309
- CCN1CCC(OCCl)C1 + hydrogen chloride (Cl) -> CCN1CCC(OC)C1 + chlorine (ClCl): 1.408
- ethane (CC) + COC1CCN(C)C1 -> CCN1CCC(OC)C1 + methane (C): -0.172
- COCC(N)P(C)C -> COCC(=N)P(C)C + hydrogen ([H][H]): 0.966
- CCOC + CP(C)C=N -> COCC(=N)P(C)C + methane (C): -0.288
- CP(C)C(=N)COCCl + hydrogen chloride (Cl) -> COCC(=N)P(C)C + chlorine (ClCl): 1.317
- CC(=N)P(C)C + dimethyl ether (COC) -> COCC(=N)P(C)C + methane (C): -0.252
- COC(Cl)C(=N)P(C)C + hydrogen chloride (Cl) -> COCC(=N)P(C)C + chlorine (ClCl): 1.388